**Vibrations (computed, gas phase, harmonic)**

**CC(C)[C@@H](O)Cc1ncccc1Oc1cccc(Br)c1SC#N, C17H17BrN2O2S**

Harmonic vibrations (cm^-1): 14, 18, 36, 43, 63, 65, 71, 89, 107, 123, 151, 168, 179, 194, 216, 225, 243, 248, 271, 286, 295, 315, 342, 383, 398, 406, 436, 448, 464, 476, 515, 534, 558, 569, 586, 607, 619, 630, 676, 696, 728, 733, 746, 782, 791, 825, 850, 865, 890, 896, 934, 934, 960, 972, 983, 991, 997, 1034, 1066, 1068, 1082, 1112, 1123, 1136, 1172, 1176, 1186, 1204, 1213, 1240, 1250, 1263, 1293, 1298, 1301, 1309, 1332, 1366, 1379, 1397, 1406, 1420, 1456, 1461, 1468, 1478, 1483, 1492, 1496, 1501, 1511, 1523, 1609, 1616, 1622, 1642, 2204, 2976, 3034, 3036, 3039, 3043, 3104, 3107, 3119, 3119, 3124, 3185, 3198, 3202, 3213, 3219, 3224, 3714
Zero-point energy: 8.411 eV
Entropy at 298.15 K (vibrations below 60 cm^-1 counted as 60): 665.1 J/(mol K)
Rotational constants (GHz): 0.289, 0.124, 0.106

**CC(C)[C@@H](O)NNc1[nH]nnc1SCO[C@@H]1CC[C@@H](C(N)=O)C1, C13H24N6O3S**

Harmonic vibrations (cm^-1): 17, 26, 27, 37, 46, 53, 67, 84, 94, 108, 132, 152, 177, 186, 195, 224, 232, 241, 254, 266, 269, 278, 288, 311, 322, 351, 360, 394, 442, 460, 479, 505, 518, 538, 546, 571, 579, 598, 615, 622, 633, 694, 706, 714, 729, 757, 786, 808, 844, 850, 898, 923, 933, 946, 962, 969, 972, 989, 1004, 1006, 1025, 1027, 1034, 1036, 1093, 1096, 1104, 1122, 1142, 1151, 1154, 1178, 1189, 1196, 1208, 1218, 1228, 1259, 1272, 1288, 1292, 1297, 1310, 1318, 1327, 1342, 1350, 1353, 1355, 1375, 1378, 1382, 1400, 1406, 1419, 1422, 1448, 1452, 1478, 1488, 1493, 1497, 1500, 1506, 1509, 1520, 1522, 1536, 1631, 1658, 1745, 3030, 3033, 3036, 3047, 3048, 3053, 3057, 3059, 3068, 3074, 3100, 3106, 3107, 3115, 3116, 3130, 3130, 3140, 3464, 3539, 3606, 3666, 3723, 3750
Zero-point energy: 10.769 eV
Entropy at 298.15 K (vibrations below 60 cm^-1 counted as 60): 687.1 J/(mol K)
Rotational constants (GHz): 0.252, 0.208, 0.135

**CC(C)[C@@H](O)NNc1[nH]nnc1SCO[C@@H]1CC[C@H](C(N)=O)C1, C13H24N6O3S**

Harmonic vibrations (cm^-1): 22, 26, 37, 41, 51, 54, 61, 90, 97, 103, 130, 153, 166, 182, 190, 208, 209, 211, 231, 257, 265, 285, 294, 298, 319, 368, 380, 397, 415, 434, 460, 474, 480, 521, 537, 559, 590, 600, 631, 666, 679, 693, 744, 754, 761, 766, 786, 831, 833, 848, 886, 897, 924, 934, 947, 960, 963, 972, 995, 1007, 1013, 1025, 1033, 1038, 1061, 1089, 1100, 1134, 1140, 1143, 1157, 1176, 1190, 1204, 1210, 1215, 1232, 1242, 1269, 1272, 1276, 1279, 1303, 1305, 1312, 1323, 1340, 1346, 1356, 1368, 1374, 1400, 1405, 1408, 1421, 1433, 1440, 1448, 1484, 1494, 1494, 1496, 1498, 1506, 1513, 1526, 1557, 1567, 1629, 1632, 1746, 2981, 3022, 3024, 3032, 3032, 3048, 3066, 3068, 3069, 3073, 3094, 3101, 3104, 3105, 3112, 3126, 3130, 3138, 3465, 3542, 3562, 3610, 3752, 3848
Zero-point energy: 10.749 eV
Entropy at 298.15 K (vibrations below 60 cm^-1 counted as 60): 691.7 J/(mol K)
Rotational constants (GHz): 0.265, 0.205, 0.148

**CC(C)[C@@H](O)NNc1[nH]nnc1SCO[C@H]1CC[C@@H](C(N)=O)C1, C13H24N6O3S**

Harmonic vibrations (cm^-1): 15, 24, 31, 37, 46, 60, 80, 81, 97, 119, 128, 146, 152, 176, 193, 208, 231, 238, 246, 257, 279, 292, 300, 308, 326, 336, 368, 401, 412, 418, 440, 474, 522, 543, 552, 577, 578, 591, 616, 636, 667, 686, 690, 729, 732, 750, 785, 814, 848, 858, 877, 935, 947, 959, 966, 972, 978, 979, 982, 1000, 1009, 1028, 1033, 1054, 1074, 1090, 1103, 1128, 1135, 1146, 1150, 1186, 1202, 1203, 1217, 1229, 1231, 1260, 1264, 1267, 1275, 1292, 1304, 1322, 1330, 1342, 1346, 1354, 1362, 1371, 1374, 1392, 1405, 1419, 1419, 1442, 1446, 1449, 1482, 1490, 1493, 1500, 1501, 1508, 1510, 1518, 1526, 1540, 1632, 1647, 1741, 2943, 3016, 3026, 3038, 3044, 3047, 3059, 3074, 3080, 3081, 3111, 3112, 3117, 3125, 3130, 3138, 3140, 3147, 3465, 3480, 3608, 3654, 3749, 3804
Zero-point energy: 10.763 eV
Entropy at 298.15 K (vibrations below 60 cm^-1 counted as 60): 688.6 J/(mol K)
Rotational constants (GHz): 0.354, 0.161, 0.132

**CC(C)[C@@H](O)c1cnncc1N(CCCc1ccco1)C(=O)NO, C16H22N4O4**

Harmonic vibrations (cm^-1): 31, 48, 55, 57, 65, 67, 75, 92, 94, 101, 135, 160, 184, 190, 208, 228, 233, 253, 258, 281, 310, 320, 334, 356, 371, 388, 392, 431, 431, 454, 480, 514, 524, 573, 581, 609, 612, 630, 639, 665, 680, 706, 755, 783, 794, 814, 828, 842, 868, 879, 886, 892, 899, 930, 937, 944, 959, 962, 980, 996, 1002, 1029, 1033, 1058, 1067, 1082, 1095, 1114, 1129, 1150, 1167, 1174, 1194, 1201, 1208, 1218, 1248, 1273, 1276, 1292, 1300, 1306, 1323, 1332, 1353, 1363, 1373, 1383, 1389, 1398, 1402, 1412, 1418, 1424, 1446, 1464, 1483, 1489, 1492, 1498, 1499, 1512, 1519, 1523, 1550, 1555, 1604, 1617, 1638, 1709, 3027, 3030, 3032, 3040, 3049, 3058, 3071, 3087, 3100, 3105, 3108, 3114, 3126, 3142, 3183, 3195, 3254, 3269, 3290, 3475, 3599, 3742
Zero-point energy: 10.331 eV
Entropy at 298.15 K (vibrations below 60 cm^-1 counted as 60): 669.0 J/(mol K)
Rotational constants (GHz): 0.335, 0.213, 0.190

**CC(C)[C@@H](OC(=O)[C@@H]1CCCS[C@@H]1Cl)S(=O)(=O)Nc1cn[nH]c1, C13H20ClN3O4S2**

Harmonic vibrations (cm^-1): 16, 25, 38, 40, 54, 55, 69, 79, 101, 116, 128, 139, 166, 209, 213, 219, 233, 244, 274, 277, 292, 299, 317, 323, 351, 362, 371, 393, 419, 444, 472, 490, 507, 537, 548, 587, 626, 652, 654, 672, 697, 698, 725, 771, 811, 822, 853, 857, 867, 881, 884, 917, 930, 940, 942, 958, 966, 984, 1000, 1024, 1052, 1059, 1066, 1071, 1128, 1140, 1150, 1157, 1163, 1194, 1215, 1218, 1229, 1231, 1263, 1273, 1289, 1293, 1315, 1330, 1340, 1343, 1344, 1350, 1366, 1384, 1389, 1403, 1408, 1412, 1422, 1431, 1438, 1471, 1487, 1494, 1498, 1503, 1507, 1514, 1520, 1618, 1784, 3035, 3035, 3036, 3046, 3053, 3058, 3064, 3084, 3091, 3109, 3114, 3116, 3119, 3123, 3128, 3139, 3261, 3275, 3581, 3688
Zero-point energy: 9.296 eV
Entropy at 298.15 K (vibrations below 60 cm^-1 counted as 60): 681.8 J/(mol K)
Rotational constants (GHz): 0.332, 0.128, 0.114